Conformers of CC(=O)[C@@]1(NC(=O)n2cnnn2)CCCC[C@@H](C(C)C)CN1, calculated (isolated molecules, atoms numbered as in the SMILES, hydrogens last, from a machine-learned potential, ±0.1 kcal/mol)

conformer: shape | energy above the lowest (kcal/mol)
- 1: C1-C2-C4-N5 -39°; C2-C4-N5-C6 -61°; C4-N5-C6-O7 12°; N5-C6-N8-C9 -178°; C16-C17-C18-C19 -173° | 0.00
- 2: C1-C2-C4-N5 -38°; C2-C4-N5-C6 89°; C4-N5-C6-O7 -4°; N5-C6-N8-C9 179°; C16-C17-C18-C19 -67° | 2.42
- 3: C1-C2-C4-N5 -120°; C2-C4-N5-C6 48°; C4-N5-C6-O7 4°; N5-C6-N8-C9 180°; C16-C17-C18-C19 -170° | 2.93
- 4: C1-C2-C4-N5 152°; C2-C4-N5-C6 163°; C4-N5-C6-O7 10°; N5-C6-N8-C9 -179°; C16-C17-C18-C19 -68° | 3.32
- 5: C1-C2-C4-N5 -54°; C2-C4-N5-C6 -63°; C4-N5-C6-O7 9°; N5-C6-N8-C9 -178°; C16-C17-C18-C19 60° | 4.38